## Bond lengths and angles, calculated (gas phase, atoms numbered as in the SMILES, hydrogens last)

### OC(O)(CCF)c1cccs1

bond: length (Å)
O1-C2: 1.409
C2-O3: 1.403
C2-C4: 1.530
C4-C5: 1.509
C5-F6: 1.403
C2-C7: 1.505
C7:C8: 1.368
C8:C9: 1.421
C9:C10: 1.366
C10:S11: 1.711
S11:C7: 1.716
O1-H12: 0.962
O3-H13: 0.963
C4-H14: 1.090
C4-H15: 1.090
C5-H16: 1.086
C5-H17: 1.088
C8-H18: 1.079
C9-H19: 1.079
C10-H20: 1.077

angle: value (degrees)
O1-C2-O3: 111.4
O1-C2-C4: 105.7
O1-C2-C7: 110.5
O3-C2-C4: 111.8
O3-C2-C7: 106.3
C4-C2-C7: 111.2
C2-C4-C5: 113.7
C4-C5-F6: 110.0
C2-C7-C8: 127.4
C2-C7-S11: 121.1
C8-C7-S11: 111.5
C7-C8-C9: 112.6
C8-C9-C10: 112.2
C9-C10-S11: 111.9

### OC(O)(CCc1ccccc1)C1CC1

bond: length (Å)
O1-C2: 1.416
C2-O3: 1.407
C2-C4: 1.527
C4-C5: 1.532
C5-C6: 1.506
C6:C7: 1.395
C7:C8: 1.393
C8:C9: 1.389
C9:C10: 1.392
C10:C11: 1.389
C2-C12: 1.509
C12-C13: 1.504
C13-C14: 1.505
C11:C6: 1.397
C14-C12: 1.498
O1-H15: 0.961
O3-H16: 0.963
C4-H17: 1.091
C4-H18: 1.091
C5-H19: 1.089
C5-H20: 1.092
C7-H21: 1.082
C8-H22: 1.081
C9-H23: 1.081
C10-H24: 1.081
C11-H25: 1.083
C12-H26: 1.081
C13-H27: 1.079
C13-H28: 1.079
C14-H29: 1.079
C14-H30: 1.079

angle: value (degrees)
O1-C2-O3: 110.3
O1-C2-C4: 106.4
O1-C2-C12: 109.9
O3-C2-C4: 112.7
O3-C2-C12: 106.9
C4-C2-C12: 110.7
C2-C4-C5: 115.4
C4-C5-C6: 114.4
C5-C6-C7: 120.9
C5-C6-C11: 120.6
C7-C6-C11: 118.5
C6-C7-C8: 120.8
C7-C8-C9: 120.1
C8-C9-C10: 119.6

### OC(O)(CCc1ccccc1)c1ccncc1

bond: length (Å)
O1-C2: 1.403
C2-O3: 1.413
C2-C4: 1.531
C4-C5: 1.532
C5-C6: 1.507
C6:C7: 1.397
C7:C8: 1.389
C8:C9: 1.392
C9:C10: 1.389
C10:C11: 1.393
C2-C12: 1.518
C12:C13: 1.389
C13:C14: 1.391
C14:N15: 1.334
N15:C16: 1.336
C16:C17: 1.388
C11:C6: 1.396
C17:C12: 1.392
O1-H18: 0.964
O3-H19: 0.962
C4-H20: 1.091
C4-H21: 1.091
C5-H22: 1.092
C5-H23: 1.088
C7-H24: 1.083
C8-H25: 1.081
C9-H26: 1.080
C10-H27: 1.081
C11-H28: 1.082
C13-H29: 1.079
C14-H30: 1.082
C16-H31: 1.082
C17-H32: 1.081

angle: value (degrees)
O1-C2-O3: 110.6
O1-C2-C4: 113.0
O1-C2-C12: 106.5
O3-C2-C4: 106.2
O3-C2-C12: 110.8
C4-C2-C12: 109.8
C2-C4-C5: 115.1
C4-C5-C6: 114.6
C5-C6-C7: 120.6
C5-C6-C11: 120.9
C7-C6-C11: 118.5
C6-C7-C8: 120.9
C7-C8-C9: 120.1
C8-C9-C10: 119.6

### OC(O)(CCl)Cc1ccc(C(F)(F)F)cc1

bond: length (Å)
O1-C2: 1.402
C2-O3: 1.399
C2-C4: 1.522
C4-Cl5: 1.780
C2-C6: 1.534
C6-C7: 1.503
C7:C8: 1.396
C8:C9: 1.388
C9:C10: 1.391
C10-C11: 1.499
C11-F12: 1.342
C11-F13: 1.337
C11-F14: 1.338
C10:C15: 1.389
C15:C16: 1.390
C16:C7: 1.395
O1-H17: 0.963
O3-H18: 0.964
C4-H19: 1.085
C4-H20: 1.085
C6-H21: 1.090
C6-H22: 1.090
C8-H23: 1.081
C9-H24: 1.080
C15-H25: 1.080
C16-H26: 1.082

angle: value (degrees)
O1-C2-O3: 111.4
O1-C2-C4: 106.1
O1-C2-C6: 111.8
O3-C2-C4: 111.9
O3-C2-C6: 106.6
C4-C2-C6: 109.1
C2-C4-Cl5: 111.3
C2-C6-C7: 112.2
C6-C7-C8: 120.8
C6-C7-C16: 120.4
C8-C7-C16: 118.8
C7-C8-C9: 120.7
C8-C9-C10: 119.8
C9-C10-C11: 120.0